Distorted molecules, computed positions (pm) and forces (nN, ±0.014). Atoms in the order of the SMILES, hydrogens last

# NC(=O)C/C(=N/O)c1cccs1

Energy above the relaxed shape: 1149 zJ

20
positions, forces
N -5.2 -263.8 -15.1 -8.933 -2.038 3.770
C 94.2 -214.9 -86.7 1.992 1.007 -5.142
O 208.0 -262.5 -103.9 -3.444 1.595 1.496
C 40.6 -88.0 -171.9 -8.492 -8.961 0.998
C -47.1 -13.6 -78.5 2.994 7.785 0.442
N -170.6 -7.7 -110.4 -3.543 0.631 2.145
O -263.7 85.3 -15.9 7.107 -0.871 -1.080
C 24.9 89.8 13.4 -5.877 -1.834 0.646
C -46.8 175.8 104.4 29.300 -7.648 -1.815
C 86.5 242.5 175.0 -17.324 4.081 5.408
C 201.8 198.9 143.0 -15.703 -9.226 -8.386
S 200.7 82.7 17.5 -2.469 -0.390 -0.011
H 3.3 -344.5 46.7 1.035 0.625 -0.957
H -121.7 -236.9 -18.3 8.009 -0.561 -0.634
H -49.0 -133.7 -253.9 4.937 1.720 3.132
H 122.8 -51.6 -216.6 3.877 3.366 -2.505
H -342.7 46.2 -41.3 -3.711 -1.769 -1.421
H -128.0 213.3 104.4 -16.787 6.647 0.297
H 30.9 314.8 265.4 4.716 -2.638 -3.959
H 278.5 228.7 166.8 22.317 8.478 7.578

# CC#C/C=C\C=C/Oc1ccccc1

Energy above the relaxed shape: 250 zJ

26
positions, forces
C -156.8 -289.8 -502.4 3.851 2.722 -4.686
C -58.0 -274.0 -399.4 2.227 0.628 3.699
C 21.6 -261.2 -306.0 -4.059 -0.689 -4.667
C 107.3 -245.4 -201.1 2.054 4.110 5.347
C 98.0 -135.7 -107.9 4.429 -7.813 -3.023
C 2.6 -42.7 -113.9 -5.611 8.048 2.776
C -14.4 59.1 -18.2 5.675 -6.402 -2.239
O 82.5 81.9 74.3 2.406 -1.966 -2.390
C 55.0 144.5 187.2 -1.208 -0.574 2.214
C -70.7 131.4 244.7 -2.510 -2.121 -3.662
C -99.8 192.8 358.8 -3.351 2.756 6.551
C -1.7 265.7 435.5 -2.800 -3.591 -5.274
C 121.4 266.6 379.8 4.081 1.802 1.346
C 154.1 205.7 259.0 1.128 0.750 -1.002
H -100.0 -328.6 -594.1 -1.637 0.506 1.661
H -231.8 -355.3 -478.2 -2.869 -2.521 0.987
H -199.3 -192.2 -535.1 0.311 -1.022 0.652
H 188.6 -315.1 -188.6 0.104 -0.132 0.072
H 170.9 -127.5 -29.0 0.236 -0.404 0.095
H -69.8 -34.8 -193.4 -0.168 -0.695 -0.313
H -77.8 134.9 -19.8 -5.313 4.580 -0.896
H -153.6 74.8 194.0 1.914 0.908 0.633
H -208.1 186.2 399.2 3.148 0.168 -1.064
H -29.8 320.2 517.1 -0.692 1.735 3.328
H 201.9 320.9 433.8 -0.831 -0.680 -0.825
H 253.0 214.4 213.0 -0.519 -0.100 0.679

# CS(=O)(=O)c1cc(C(F)(F)F)no1

Energy above the relaxed shape: 56 zJ

17
positions, forces
C -64.0 -179.2 224.8 -3.492 -0.837 -0.171
S -32.5 -7.9 216.3 -7.046 1.372 -0.732
O -149.9 63.9 265.1 2.676 -1.719 -0.972
O 94.4 17.4 266.7 4.205 0.963 1.411
C -26.3 23.4 41.5 -0.439 -0.912 -0.299
C 76.4 63.0 -35.7 -1.327 0.628 -1.530
C 14.4 68.5 -165.7 0.779 -0.225 0.489
C 76.7 109.3 -294.2 3.735 -2.702 0.524
F 126.6 228.7 -285.6 -0.326 3.280 -0.053
F 0.6 95.0 -397.6 -1.404 0.365 -1.140
F 189.4 33.1 -316.9 -1.169 -0.560 0.354
N -109.0 29.6 -166.6 -0.568 -0.384 1.407
O -137.1 -0.9 -33.1 0.056 0.205 0.238
H 17.2 -234.6 181.0 0.420 -0.298 -0.112
H -164.3 -202.2 174.2 2.469 0.653 0.913
H -77.5 -200.6 332.1 0.431 0.083 -0.652
H 173.7 93.6 -7.8 1.000 0.088 0.321

# FCCOCOCc1cccs1

Energy above the relaxed shape: 56 zJ

23
positions, forces
F -237.8 -147.7 235.3 0.007 0.009 -0.006
C -197.1 -117.3 106.3 -0.003 -0.012 0.029
C -144.8 23.0 99.2 0.002 -0.029 -0.040
O -21.6 28.5 168.7 -0.005 0.019 -0.013
C 31.6 157.1 175.5 0.040 0.009 0.009
O 67.5 210.8 51.1 -0.006 0.009 0.030
C 171.5 139.5 -14.9 -0.196 0.192 -0.381
C 120.6 33.4 -107.3 -0.487 -0.538 -0.849
C 124.9 -102.2 -90.5 -0.053 -0.692 0.013
C 61.5 -173.4 -195.8 0.371 -1.257 0.744
C 9.8 -89.8 -290.9 -0.971 -6.249 -1.222
S 36.6 61.4 -256.1 1.341 8.860 1.652
H -119.5 -188.2 77.9 -0.006 0.006 -0.005
H -283.4 -128.5 40.6 0.001 0.003 -0.010
H -216.6 92.3 144.1 -0.011 0.009 0.014
H -131.1 50.0 -6.0 0.002 0.001 0.031
H 119.0 148.7 240.4 -0.014 -0.003 -0.009
H -40.8 227.7 216.8 -0.004 -0.003 0.001
H 237.9 92.8 58.4 -0.035 -0.046 -0.050
H 228.3 214.4 -70.0 -0.011 -0.002 0.019
H 170.0 -148.5 -3.9 -0.018 -0.070 -0.051
H 54.4 -280.9 -201.0 0.043 -0.024 0.064
H -43.0 -116.3 -381.0 0.011 -0.194 0.034

# C=C[C@H](COC)C[C@@H](Cl)C=C

Energy above the relaxed shape: 382 zJ

26
positions, forces
C -228.0 170.8 227.0 11.378 0.177 -2.709
C -175.4 105.0 119.2 -9.741 -3.497 0.775
C -43.1 83.5 69.6 4.986 3.548 8.210
C -30.3 131.7 -65.0 1.846 0.645 -6.924
O -83.0 23.9 -155.9 0.246 2.898 3.135
C -87.2 71.9 -285.2 -2.667 -1.855 -3.105
C 12.2 -59.1 102.8 1.693 4.509 -6.083
C 153.1 -79.5 39.9 -2.441 -0.364 1.804
Cl 270.2 36.3 108.8 0.134 -0.229 -0.265
C 187.7 -217.6 66.0 4.324 -6.069 1.541
C 224.3 -314.3 -27.6 -3.639 10.200 -1.182
H -324.2 176.9 252.6 -5.488 0.097 1.339
H -145.4 225.3 285.1 -2.652 -0.808 -0.712
H -255.5 36.5 61.4 2.500 2.635 1.614
H 20.2 164.9 142.9 -1.641 -3.226 -3.242
H 80.5 145.3 -96.4 -2.621 -0.026 0.835
H -85.7 232.3 -86.5 1.329 -2.975 0.773
H -137.5 -11.3 -347.2 0.928 2.266 1.298
H -143.2 168.5 -300.7 0.636 -1.402 0.638
H 11.6 81.4 -324.9 1.373 0.604 -0.590
H 20.4 -71.6 203.8 -0.359 -0.850 4.189
H -50.7 -125.1 49.7 -1.283 -1.842 -0.088
H 148.3 -73.8 -64.7 0.033 1.526 -2.358
H 201.7 -245.0 176.9 -0.692 0.522 -2.705
H 215.6 -285.6 -136.9 0.422 -0.869 2.235
H 245.4 -408.1 -2.0 1.397 -5.618 1.575

# CP(C)CC(=O)NC[S@](C)=O

Energy above the relaxed shape: 1618 zJ

25
positions, forces
C -8.9 -214.8 180.8 -6.810 -3.209 -0.040
P 110.7 -107.5 245.9 3.403 2.758 -4.667
C 243.6 -178.5 124.4 4.685 8.204 7.301
C 71.6 55.1 121.8 -0.418 0.401 15.272
C 19.7 16.8 4.2 37.138 -0.638 -5.390
O 129.2 6.3 -96.7 -6.742 -0.670 5.048
N -85.0 21.7 -31.9 -36.073 0.945 -12.009
C -152.8 10.1 -178.2 25.205 8.904 3.226
S -214.1 155.1 -218.7 -6.187 13.949 3.889
C -74.0 269.1 -221.1 1.879 -5.841 -4.705
O -291.2 223.7 -81.1 2.741 -4.621 -5.508
H -118.2 -203.5 220.1 2.515 1.038 -1.450
H 0.9 -316.5 222.2 1.247 0.167 -0.807
H -5.4 -215.1 69.5 -0.472 -0.578 1.341
H 273.2 -263.7 174.1 1.420 -3.492 1.060
H 344.0 -93.7 147.9 -4.197 -3.940 -0.742
H 250.5 -178.9 22.5 -1.847 -0.077 -4.261
H 172.0 102.1 135.3 -2.153 -0.058 -1.239
H -18.1 94.7 197.3 3.761 -0.271 -2.923
H -166.4 57.5 19.5 1.062 -0.011 1.079
H -225.7 -32.2 -162.2 -20.010 -14.732 3.751
H -70.4 -19.1 -237.9 0.648 -1.497 -1.577
H -23.8 263.9 -127.4 0.591 -0.026 0.867
H -89.3 366.6 -260.1 -1.454 0.993 -0.062
H -18.0 208.8 -305.1 0.072 2.305 2.547